Reaction thermochemistry, computed (gas phase, 298.15 K, from a machine-learned potential, ±3 kJ/mol)

reaction	type	heat of reaction (kJ/mol)
N#CC1CCC1Cc1ccccc1 + O[N+](=O)[O-] (nitric acid) -> N#CC1CCC1Cc1ccccc1[N+](=O)[O-] + O (water)	nitration of the aromatic ring with nitric acid	-119
N#CC1CCC1Cc1ccccc1 + O (water) -> NC(=O)C1CCC1Cc1ccccc1	addition of water to the C≡N bond	-78
N#CC1CCC1Cc1ccccc1 + ClCl (chlorine) -> N#CC1(Cl)CCC1Cc1ccccc1 + Cl (hydrogen chloride)	chlorination of a saturated carbon	-114
N#CC1CCC1Cc1ccccc1 + [H][H] (hydrogen) -> N#CCCCCCc1ccccc1	opening of the four-membered ring with hydrogen	-131